# Heats of reaction (calculated, gas phase, 298.15 K, ±3 kJ/mol)

reaction: type; reaction enthalpy (kJ/mol)
C1CC(C2CO2)N1 + O → OCC(O)C1CCN1: opening of the epoxide with water; -106
CN(CC(=O)O)C(=O)Cc1ccccc1 + ClCl → CN(CC(=O)O)C(=O)C(Cl)c1ccccc1 + Cl: chlorination of a saturated carbon; -110
CCc1ncc(C(=O)O)cn1 + C → CCc1ncc(C)cn1 + O=CO: exchange of groups with methane; 35
CS(=O)(=O)OCCc1cccs1 + ClCl → CS(=O)(=O)OCCc1cc(Cl)cs1 + Cl: chlorination of the aromatic ring; -113
O=C(O)C#CCc1ccc(F)cc1 + O[N+](=O)[O-] → O=C(O)C#CCc1ccc(F)c([N+](=O)[O-])c1 + O: nitration of the aromatic ring with nitric acid; -92
C=Cc1cc(Cl)nc(Br)c1 + BrBr → Clc1cc(C(Br)CBr)cc(Br)n1: addition of bromine to the C=C bond; -105
CC(=O)NC=CN(C)C + Br → CC(=O)NC(Br)CN(C)C: addition of hydrogen bromide to the C=C bond; -54
CC(=O)Nc1ncc(N(C)C)cn1 + C → CC + CN(C)c1cnc(NC=O)nc1: exchange of groups with methane; 28
O=C(CC(F)(F)F)c1cccc([N+](=O)[O-])c1 + CO → COC(O)(CC(F)(F)F)c1cccc([N+](=O)[O-])c1: addition of methanol to the carbonyl group; -41
NCC(N)CC(N)=O + C → CC(N)=O + CC(N)CN: exchange of groups with methane; 23
CC(=O)C1CC(S)OC1=O + [H][H] → CC(O)C1CC(S)OC1=O: hydrogenation of the C=O bond; -68
CN(C)C=CC(=O)OCCO + Cl → CN(C)C(Cl)CC(=O)OCCO: addition of hydrogen chloride to the C=C bond; -29